# Calculated deprotonation enthalpies (isolated molecules, 298.15 K, ±3 kJ/mol)

## CS(=O)(=O)CCc1cccc(C#N)c1

| ion formed | atom | deprotonation enthalpy (kJ/mol) |
| --- | --- | --- |
| CS(=O)(=O)[CH-]Cc1cccc(C#N)c1 | C | 1498.5 |
| [CH2-]S(=O)(=O)CCc1cccc(C#N)c1 | C | 1503.5 |

## CS(=O)(=O)CCc1cccc(C(=O)O)c1

| ion formed | atom | deprotonation enthalpy (kJ/mol) |
| --- | --- | --- |
| CS(=O)(=O)CCc1cccc(C(=O)[O-])c1 | O | 1391.5 |
| [CH2-]S(=O)(=O)CCc1cccc(C(=O)O)c1 | C | 1506.7 |
| CS(=O)(=O)[CH-]Cc1cccc(C(=O)O)c1 | C | 1510.6 |

## CS(=O)(=O)CCc1cccc(C(N)=O)c1

| ion formed | atom | deprotonation enthalpy (kJ/mol) |
| --- | --- | --- |
| CS(=O)(=O)CCc1cccc(C([NH-])=O)c1 | N | 1456.8 |
| CS(=O)(=O)[CH-]Cc1cccc(C(N)=O)c1 | C | 1494.9 |
| [CH2-]S(=O)(=O)CCc1cccc(C(N)=O)c1 | C | 1514.2 |